## Proton affinities (calculated, gas phase, 298.15 K, from a machine-learned potential, ±1.7 kJ/mol)

### CC1OC1N

{"ion_formed": "CC1OC1[NH3+]", "atom": "N", "proton_affinity_kj_per_mol": 866.5}

### C1CN1

{"ion_formed": "C1C[NH2+]1", "atom": "N", "proton_affinity_kj_per_mol": 906.9}

### CC(C)(Cl)CCN

{"ion_formed": "CC(C)(Cl)CC[NH3+]", "atom": "N", "proton_affinity_kj_per_mol": 937.9}